Reaction enthalpies from bond strengths, computed (isolated molecules, 298.15 K, bond dissociation enthalpies in kcal/mol, machine-learned potential, ±0.6 kcal/mol)

COC(=O)CNC(=O)CC(C)(C)C + C -> CNCC(=O)OC + CC(C)(C)CC=O
Broken: N-C in COC(=O)CNC(=O)CC(C)(C)C 96.6, C-H in C 104.7
Formed: N-C in CNCC(=O)OC 81.8, C-H in CC(C)(C)CC=O 88.1
ΔH = 201.3 - 169.9 = 31.4 kcal/mol